Isomers (calculated, isolated molecules, 298.15 K):

C15H26FNO2 (±0.013 eV):

| isomer | enthalpy above the lowest of these (eV) |
| --- | --- |
| CO[C@@H]1CCCCC[C@@H]2O[C@@H]3C[C@@H](CN)[C@H]3C[C@@]21F | 0.433 |
| CO[C@@H]1CCCCC[C@@H]2O[C@H]3C[C@H](CN)[C@@H]3C[C@@]21F | 0.541 |
| CO[C@@H]1CCCCC[C@@H]2O[C@@H]3C[C@@H](CN)[C@H]3C[C@]21F | 0.494 |
| CO[C@@H]1CCCCC[C@@H]2O[C@@H]3C[C@H](CN)[C@@H]3C[C@@]21F | 0.000 |

C10H16 (±0.009 eV):

| isomer | enthalpy above the lowest of these (eV) |
| --- | --- |
| C=C[C@@H]1CC[C@H](C2CC2)C1 | 0.000 |
| C=C[C@@H]1CC[C@@H](C2CC2)C1 | 0.012 |

C5H8BClO2 (±0.008 eV):

| isomer | enthalpy above the lowest of these (eV) |
| --- | --- |
| C=C(/C=C/CCl)B(O)O | 0.000 |
| C=C(/C=C\CCl)B(O)O | 0.046 |

C2H5BrF2Si (±0.013 eV):

| isomer | enthalpy above the lowest of these (eV) |
| --- | --- |
| FC(F)C[SiH2]Br | 0.000 |
| FC(F)[SiH2]CBr | 1.711 |

C9H13O2P (±0.01 eV):

| isomer | enthalpy above the lowest of these (eV) |
| --- | --- |
| CP(C)[C@H]1C=C[C@@H](C(=O)O)C=C1 | 0.000 |
| CP(C)[C@H]1C=C[C@H](C(=O)O)C=C1 | 0.021 |

C8H11F3O2 (±0.02 eV):

| isomer | enthalpy above the lowest of these (eV) |
| --- | --- |
| CC(C)(C)C(=C=O)COC(F)(F)F | 1.490 |
| C=C(C)CC(=O)C[C@@H](O)C(F)(F)F | 1.187 |
| CC(C)[C@@H]1C[C@H](C(F)(F)F)C(=O)O1 | 0.150 |
| CO[C@@H]1C[C@@H](C(F)(F)F)CCC1=O | 0.925 |
| CC(=O)O[C@@H]1CC[C@@H](C(F)(F)F)C1 | 0.000 |